Bonds broken and formed, computed (gas phase, 298.15 K, bond dissociation enthalpies in kJ/mol, ±2 kJ/mol)

COc1ccc(N2C(=O)CC(=O)NC2=O)cc1 + ClCl (chlorine) -> Cl (hydrogen chloride) + COc1ccc(N2C(=O)CC(=O)NC2=O)c(Cl)c1
Broken: H-C in COc1ccc(N2C(=O)CC(=O)NC2=O)cc1 477.3, Cl-Cl in ClCl (chlorine) 242.0
Formed: H-Cl in Cl (hydrogen chloride) 431.1, C-Cl in COc1ccc(N2C(=O)CC(=O)NC2=O)c(Cl)c1 411.1
ΔH = 719.3 - 842.2 = -122.9 kJ/mol

CS(=O)(=O)N1C(=O)CC(=O)NC1=O + O (water) -> CS(=O)(=O)O + O=C1CC(=O)NC(=O)N1
Broken: S-N in CS(=O)(=O)N1C(=O)CC(=O)NC1=O 316.2, O-H in O (water) 496.4
Formed: S-O in CS(=O)(=O)O 378.3, N-H in O=C1CC(=O)NC(=O)N1 504.4
ΔH = 812.6 - 882.7 = -70.1 kJ/mol

NC(=O)N1C(=O)CC(=O)NC1=O + CCl (chloromethane) -> CC(=O)N1C(=O)CC(=O)NC1=O + NCl
Broken: C-N in NC(=O)N1C(=O)CC(=O)NC1=O 424.8, C-Cl in CCl (chloromethane) 349.7
Formed: C-C in CC(=O)N1C(=O)CC(=O)NC1=O 374.9, N-Cl in NCl 256.4
ΔH = 774.5 - 631.3 = 143.2 kJ/mol